## Reaction enthalpies from bond strengths (computed, gas phase, 298.15 K, bond dissociation enthalpies in kcal/mol, ±0.5 kcal/mol)

CSc1ccncc1 + hydrogen peroxide, OO -> CSc1ccnc(O)c1 + water, O; broken C-H in CSc1ccncc1 106.9, O-O in hydrogen peroxide, OO 50.1; formed C-O in CSc1ccnc(O)c1 115.1, H-O in water, O 118.6; ΔH 157.0 - 233.7 = -76.7 kcal/mol